Calculated conformers (gas phase, atoms numbered as in the SMILES, hydrogens last, ±0.4 kJ/mol)

CC(=O)OCNS(=O)(=O)CC(F)(F)F:

conformer,shape,relative energy (kJ/mol)
1,C1-C2-O4-C5 -179°; C2-O4-C5-N6 173°; O4-C5-N6-S7 76°; C5-N6-S7-O8 171°; N6-S7-C10-C11 -70°,0.0
2,C1-C2-O4-C5 179°; C2-O4-C5-N6 67°; O4-C5-N6-S7 119°; C5-N6-S7-O8 145°; N6-S7-C10-C11 75°,0.0
3,C1-C2-O4-C5 -180°; C2-O4-C5-N6 -79°; O4-C5-N6-S7 131°; C5-N6-S7-O8 145°; N6-S7-C10-C11 -180°,5.0
4,C1-C2-O4-C5 177°; C2-O4-C5-N6 -172°; O4-C5-N6-S7 76°; C5-N6-S7-O8 7°; N6-S7-C10-C11 72°,9.4
5,C1-C2-O4-C5 175°; C2-O4-C5-N6 -174°; O4-C5-N6-S7 83°; C5-N6-S7-O8 50°; N6-S7-C10-C11 99°,9.4

CC(=O)OCNS(=O)(=O)CC(N)=O:

conformer,shape,relative energy (kJ/mol)
1,C1-C2-O4-C5 177°; C2-O4-C5-N6 -96°; O4-C5-N6-S7 104°; C5-N6-S7-O8 169°; N6-S7-C10-C11 -49°; hydrogen bond N12-H···O8 2.19 Å,0.0
2,C1-C2-O4-C5 -180°; C2-O4-C5-N6 -67°; O4-C5-N6-S7 -78°; C5-N6-S7-O8 1°; N6-S7-C10-C11 57°; hydrogen bond N12-H···O8 2.11 Å,5.5
3,C1-C2-O4-C5 -179°; C2-O4-C5-N6 67°; O4-C5-N6-S7 75°; C5-N6-S7-O8 8°; N6-S7-C10-C11 179°; hydrogen bond N6-H···O3 2.29 Å; hydrogen bond N12-H···O9 2.11 Å,8.6
4,C1-C2-O4-C5 180°; C2-O4-C5-N6 -173°; O4-C5-N6-S7 -71°; C5-N6-S7-O8 -164°; N6-S7-C10-C11 65°; hydrogen bond N6-H···O13 2.22 Å,10.0

CC(=O)OCNS(=O)(=O)CCc1ccccc1:

conformer,shape,relative energy (kJ/mol)
1,C1-C2-O4-C5 -179°; C2-O4-C5-N6 67°; O4-C5-N6-S7 78°; C5-N6-S7-O8 11°; N6-S7-C10-C11 -78°,0.0
2,C1-C2-O4-C5 -179°; C2-O4-C5-N6 -69°; O4-C5-N6-S7 -78°; C5-N6-S7-O8 -42°; N6-S7-C10-C11 60°,4.8
3,C1-C2-O4-C5 179°; C2-O4-C5-N6 179°; O4-C5-N6-S7 80°; C5-N6-S7-O8 44°; N6-S7-C10-C11 -63°,5.4
4,C1-C2-O4-C5 168°; C2-O4-C5-N6 -128°; O4-C5-N6-S7 71°; C5-N6-S7-O8 -137°; N6-S7-C10-C11 -87°,8.9
5,C1-C2-O4-C5 178°; C2-O4-C5-N6 -67°; O4-C5-N6-S7 -73°; C5-N6-S7-O8 122°; N6-S7-C10-C11 168°,9.8